Cube of single atoms of Br and K, K16Br2, calculated

Start (Å):
K 3.20 0.02 -0.09
K 6.39 0.10 -0.02
K 6.72 2.78 -0.05
K 6.73 6.01 0.01
K 4.24 6.71 0.02
K 1.10 6.64 0.03
K 0.01 4.52 0.05
K 0.05 0.07 4.78
K 4.53 0.04 6.65
K 6.59 1.01 6.64
K 6.63 4.12 6.73
K 5.94 6.61 6.61
K 2.84 6.64 6.63
K 0.01 6.27 6.58
K -0.11 3.12 6.60
Br 6.64 -0.01 3.36
K 6.62 6.54 3.36
Br -0.05 6.74 3.24

Relaxed: K16Br2
Energy released: 327 kcal/mol, ±2%

Heated to 2200 K, 1.5 ps at each temperature: K11Br2, K2 and 3 K

* * *

Fish of single atoms of B and N, BN13

Start (Å):
N 3.09 0.69 0.06
N 1.61 1.46 -0.03
N 0.31 2.14 -0.06
N -1.02 1.35 0.05
N -2.16 0.40 -0.07
N -3.33 -0.64 0.02
N -4.51 -1.64 0.06
N -4.52 -0.04 0.03
N -4.50 1.67 -0.01
N -3.40 0.83 -0.02
N -0.96 -1.43 -0.01
B 0.27 -2.24 -0.01
N 1.64 -1.46 0.06
N 3.02 -0.73 0.11

Relaxed: BN4, N3 and 3 N2
Energy released: 839 kcal/mol, ±2%

* * *

Spiral of single atoms of Be and O, Be14O15

Start (Å):
O (-0.27, 0.83, 0.04); Be (-1.55, -0.04, 0.02); O (-1.20, -1.56, 0.01); Be (0.14, -2.24, 0.01); O (1.64, -2.01, 0.04); Be (2.70, -0.87, 0.06); O (3.00, 0.59, 0.07); Be (2.61, 2.09, -0.01); O (1.55, 3.25, -0.08); Be (0.03, 3.72, 0.01); O (-1.49, 3.54, -0.03); Be (-2.93, 2.84, 0.13); O (-3.80, 1.76, -0.06); Be (-4.42, 0.33, 0.01); O (-4.40, -1.12, -0.06); Be (-3.94, -2.71, -0.04); O (-3.02, -4.01, -0.01); Be (-1.75, -4.79, 0.02); O (-0.24, -5.18, 0.01); Be (1.40, -5.21, 0.03); O (2.71, -4.83, -0.06); Be (3.96, -3.90, 0.04); O (5.06, -2.69, 0.01); Be (5.77, -1.30, 0.05); O (5.91, 0.20, 0.04); Be (5.81, 1.84, -0.08); O (5.35, 3.23, 0.09); Be (4.40, 4.43, 0.03); O (3.41, 5.59, 0.02)

Relaxed: Be14O15
Energy released: 1451 kJ/mol, ±2%

Relaxed positions (Å):
O -0.50 1.30 0.75
Be -1.36 0.04 0.51
O -1.07 -1.40 0.50
Be 0.29 -2.06 0.54
O 1.79 -2.02 0.48
Be 3.02 -1.22 0.27
O 3.32 0.24 0.23
Be 2.83 1.66 0.17
O 1.76 2.74 0.14
Be 0.33 2.55 0.38
O -1.10 3.37 0.30
Be -1.81 2.01 0.23
O -2.73 0.83 0.03
Be -3.83 -0.06 -0.33
O -4.58 -1.22 -0.57
Be -3.88 -2.49 -0.43
O -2.85 -3.42 -0.21
Be -1.48 -3.02 0.14
O -0.05 -3.56 0.26
Be 1.47 -3.66 0.14
O 2.68 -4.45 -0.21
Be 3.71 -3.49 -0.22
O 4.34 -2.16 -0.14
Be 5.35 -1.12 -0.42
O 5.87 0.18 -0.60
Be 4.72 1.07 -0.29
O 4.10 2.46 -0.28
Be 3.06 3.61 -0.34
O 3.03 5.05 -0.71

* * *

Wheel of single atoms of B and N, B13N13

Start (Å):
B (4.32, 1.56, -0.07); N (3.62, 2.99, -0.06); B (2.34, 4.18, -0.05); N (0.82, 4.53, 0.00); B (-0.72, 4.57, 0.01); N (-2.41, 4.10, 0.05); B (-3.38, 2.97, 0.01); N (-4.40, 1.61, 0.02); B (-4.93, 0.07, 0.09); N (-4.39, -1.57, 0.13); B (-3.59, -3.00, -0.02); N (-2.28, -4.07, -0.05); B (-0.71, -4.57, -0.01); N (0.80, -4.51, 0.03); B (2.34, -4.15, -0.07); N (3.51, -2.93, -0.11); B (4.22, -1.62, -0.05); N (-3.20, 0.01, 0.08); B (-1.59, -0.08, 0.06); N (0.05, 0.02, -0.13); B (1.62, 0.08, 0.04); N (3.26, 0.05, 0.01); B (0.08, -3.25, -0.09); N (0.03, -1.51, 0.06); B (-0.05, 1.56, -0.03); N (0.01, 3.23, -0.12)

Relaxed: B13N13
Energy released: 1292 kcal/mol, ±2%

Relaxed positions (Å):
B (3.13, 1.08, -1.00); N (3.18, 2.35, -1.24); B (1.92, 2.85, -1.03); N (0.72, 3.26, -0.83); B (-1.64, 3.28, -0.39); N (-2.88, 3.65, -0.42); B (-3.50, 2.42, -0.31); N (-3.85, 1.19, -0.17); B (-2.90, 0.20, 0.17); N (-2.98, -1.19, -0.12); B (-2.47, -2.31, -0.39); N (-1.77, -3.51, -0.58); B (-0.62, -3.50, -0.02); N (0.50, -3.17, 0.76); B (1.61, -2.34, 0.17); N (2.57, -2.83, -0.76); B (2.91, -1.56, -0.84); N (-1.58, 0.61, 0.80); B (-0.60, -0.23, 1.41); N (0.63, 0.36, 0.71); B (1.61, -0.52, 0.29); N (2.85, -0.20, -0.60); B (-0.06, -2.32, 1.74); N (-0.57, -1.31, 2.33); B (-0.43, 1.34, 0.31); N (-0.40, 2.65, -0.28)